**Computed isomers of C12H12F3NO (isolated molecules, 298.15 K, ±1.1 kJ/mol)**

| isomer | relative enthalpy (kJ/mol) |
| --- | --- |
| C=C(N)CO/C=C/c1ccc(C(F)(F)F)cc1 | 2.6 |
| C=C(N)CO/C=C\c1ccc(C(F)(F)F)cc1 | 0.0 |